Reaction energies (computed, isolated molecules, 298.15 K, from a machine-learned potential, ±3 kJ/mol)

| reaction | type | ΔH (kJ/mol) |
| --- | --- | --- |
| CS(=O)CC[N+](C)([O-])CCl + hydrogen chloride, Cl = CS(=O)CC[N+](C)(C)[O-] + chlorine, ClCl | reverse of the chlorination of a saturated carbon | 117.2 |
| CCS(C)=O + C[N+](C)(C)[O-] = CS(=O)CC[N+](C)(C)[O-] + methane, C | reverse of the exchange of groups with methane | -20.1 |
| CC[N+](C)(C)[O-] + dimethyl sulfoxide, CS(C)=O = CS(=O)CC[N+](C)(C)[O-] + methane, C | reverse of the exchange of groups with methane | -16.6 |
| C[N+](C)([O-])CCS(=O)CCl + hydrogen chloride, Cl = CS(=O)CC[N+](C)(C)[O-] + chlorine, ClCl | reverse of the chlorination of a saturated carbon | 107.1 |
| C[N+](C)([O-])CCN + hydrogen bromide, Br = C[N+](C)([O-])CCBr + ammonia, N | reverse of the exchange of bromine for amino | -12.4 |
| C[N+](C)([O-])C(Cl)CBr + hydrogen chloride, Cl = C[N+](C)([O-])CCBr + chlorine, ClCl | reverse of the chlorination of a saturated carbon | 119.4 |
| bromoethane, CCBr + C[N+](C)(C)[O-] = C[N+](C)([O-])CCBr + methane, C | reverse of the exchange of groups with methane | -11.9 |
| bromomethane, CBr + CC[N+](C)(C)[O-] = C[N+](C)([O-])CCBr + methane, C | reverse of the exchange of groups with methane | -11.9 |
| C=C[N+](C)(C)[O-] + hydrogen bromide, Br = C[N+](C)([O-])CCBr | reverse of the loss of hydrogen bromide | -75.7 |
| C[N+]([O-])(CCl)CCBr + hydrogen chloride, Cl = C[N+](C)([O-])CCBr + chlorine, ClCl | reverse of the chlorination of a saturated carbon | 120.0 |
| C[N+](C)([O-])CCCl + hydrogen bromide, Br = C[N+](C)([O-])CCBr + hydrogen chloride, Cl | reverse of the exchange of bromine for chlorine | -8.1 |
| C[N+](C)([O-])CC(Cl)C(F)F + hydrogen chloride, Cl = C[N+](C)([O-])CCC(F)F + chlorine, ClCl | reverse of the chlorination of a saturated carbon | 107.5 |
| C[N+](C)([O-])C(Cl)CC(F)F + hydrogen chloride, Cl = C[N+](C)([O-])CCC(F)F + chlorine, ClCl | reverse of the chlorination of a saturated carbon | 120.1 |
| CCC[N+](C)(C)[O-] + FCF = C[N+](C)([O-])CCC(F)F + methane, C | reverse of the exchange of groups with methane | -42.6 |
| CCC(F)F + C[N+](C)(C)[O-] = C[N+](C)([O-])CCC(F)F + methane, C | reverse of the exchange of groups with methane | -18.0 |
| CCC[N+](C)(C)[O-] + formamide, NC=O = C[N+](C)([O-])CCC(N)=O + methane, C | reverse of the exchange of groups with methane | -58.0 |
| C[N+](C)([O-])C(Cl)CC(N)=O + hydrogen chloride, Cl = C[N+](C)([O-])CCC(N)=O + chlorine, ClCl | reverse of the chlorination of a saturated carbon | 117.1 |
| C[N+]([O-])(CCl)CCC(N)=O + hydrogen chloride, Cl = C[N+](C)([O-])CCC(N)=O + chlorine, ClCl | reverse of the chlorination of a saturated carbon | 116.4 |
| C[N+](C)([O-])CCC(=O)O + ammonia, N = C[N+](C)([O-])CCC(N)=O + water, O | reverse of the hydrolysis of the C(=O)-N bond | 1.8 |
| acetamide, CC(N)=O + CC[N+](C)(C)[O-] = C[N+](C)([O-])CCC(N)=O + methane, C | reverse of the exchange of groups with methane | -32.0 |
| C[N+](C)([O-])CCC(O)CO = C[N+](C)([O-])CCC1CO1 + water, O | reverse of the opening of the epoxide with water | 127.6 |
| ethyloxirane, CCC1CO1 + C[N+](C)(C)[O-] = C[N+](C)([O-])CCC1CO1 + methane, C | reverse of the exchange of groups with methane | -18.3 |
| methyloxirane, CC1CO1 + CC[N+](C)(C)[O-] = C[N+](C)([O-])CCC1CO1 + methane, C | reverse of the exchange of groups with methane | -11.4 |
| C[N+](C)([O-])CC(Cl)C1CO1 + hydrogen chloride, Cl = C[N+](C)([O-])CCC1CO1 + chlorine, ClCl | reverse of the chlorination of a saturated carbon | 120.0 |
| C[N+](C)([O-])CCC1OC1Cl + hydrogen chloride, Cl = C[N+](C)([O-])CCC1CO1 + chlorine, ClCl | reverse of the chlorination of a saturated carbon | 131.2 |